Electron affinities of radicals, computed (gas phase, 298.15 K, ±2 kJ/mol)

{"radical": "C1CC2CN[N]C2CN1", "anion": "C1CC2CN[N-]C2CN1", "electron_affinity_kj_per_mol": 36.6}
{"radical": "[NH]CC1CCC(C2CCC2)CC1", "anion": "[NH-]CC1CCC(C2CCC2)CC1", "electron_affinity_kj_per_mol": 75.5}
{"radical": "OCC1C[N]SC1", "anion": "OCC1C[N-]SC1", "electron_affinity_kj_per_mol": 88.0}
{"radical": "C1CC2CNNC2C[N]1", "anion": "C1CC2CNNC2C[N-]1", "electron_affinity_kj_per_mol": 114.2}
{"radical": "[CH2]C(=O)c1ccc2nc(C#N)[nH]c2c1", "anion": "[CH2-]C(=O)c1ccc2nc(C#N)[nH]c2c1", "electron_affinity_kj_per_mol": 239.1}
{"radical": "[O]CC1CNSC1", "anion": "[O-]CC1CNSC1", "electron_affinity_kj_per_mol": 246.0}
{"radical": "[CH2]S(=O)C=C[N+](=O)[O-]", "anion": "[CH2-]S(=O)C=C[N+](=O)[O-]", "electron_affinity_kj_per_mol": 252.6}
{"radical": "CC(C)(C)c1cc2ccc(C([NH])=O)cc2o1", "anion": "CC(C)(C)c1cc2ccc(C([NH-])=O)cc2o1", "electron_affinity_kj_per_mol": 291.2}
{"radical": "O=C([N]C(Br)CO)c1ccccc1", "anion": "O=C([N-]C(Br)CO)c1ccccc1", "electron_affinity_kj_per_mol": 358.3}
{"radical": "CC(=O)c1ccc2c(c1)[N]C(C#N)=N2", "anion": "CC(=O)c1ccc2nc(C#N)[n-]c2c1", "electron_affinity_kj_per_mol": 407.8}
{"radical": "[O]C(=O)C[N+](=O)[O-]", "anion": "O=C([O-])C[N+](=O)[O-]", "electron_affinity_kj_per_mol": 421.1}